# Effects of one substituent (calculated, gas phase, 298.15 K, ±0.5 kcal/mol)

## Bond dissociation enthalpy

substituent	molecule	product	bond dissociation enthalpy (kcal/mol)
acetyl	CC(=O)CNCC(F)(F)F	CC(=O)C[NH] + [CH2]C(F)(F)F	84.5
methoxycarbonyl	COC(=O)CNCC(F)(F)F	COC(=O)C[NH] + [CH2]C(F)(F)F	84.6
aminomethyl	NCCNCC(F)(F)F	[NH]CCN + [CH2]C(F)(F)F	84.8
methylsulfonyl	CS(=O)(=O)CNCC(F)(F)F	CS(=O)(=O)C[NH] + [CH2]C(F)(F)F	85.0
trifluoromethyl	FC(F)(F)CNCC(F)(F)F	[CH2]C(F)(F)F + [NH]CC(F)(F)F	85.5
benzyl	FC(F)(F)CNCCc1ccccc1	[CH2]C(F)(F)F + [NH]CCc1ccccc1	85.5
chloro	FC(F)(F)CNCCl	[CH2]C(F)(F)F + [NH]CCl	87.8
acetoxy	CC(=O)OCNCC(F)(F)F	CC(=O)OC[NH] + [CH2]C(F)(F)F	88.3

## Deprotonation enthalpy

substituent	molecule	product	deprotonation enthalpy (kcal/mol)
nitro	CC(=O)COC[N+](=O)[O-]	CC(=O)CO[CH-][N+](=O)[O-]	348.2
formyl	CC(=O)COCC=O	CC(=O)CO[CH-]C=O	351.4
acetyl	CC(=O)COCC(C)=O	CC(=O)[CH-]OCC(C)=O	354.8
methoxycarbonyl	COC(=O)COCC(C)=O	COC(=O)[CH-]OCC(C)=O	362.3
methylsulfonyl	CC(=O)COCS(C)(=O)=O	CC(=O)CO[CH-]S(C)(=O)=O	365.5
cyano	CC(=O)COCC#N	CC(=O)CO[CH-]C#N	366.8
carbamoyl	CC(=O)COCC(N)=O	CC(=O)CO[CH-]C(N)=O	367.4
methylsulfinyl	CC(=O)COCS(C)=O	CC(=O)CO[CH-]S(C)=O	372.2

substituent	molecule	product	deprotonation enthalpy (kcal/mol)
formyl	O=CC(=O)CC(=O)O	O=CC(=O)[CH-]C(=O)O	319.2
2-oxopropyl	CC(=O)CC(=O)CC(=O)O	CC(=O)CC(=O)[CH-]C(=O)O	324.8
oxiranyl	O=C(O)CC(=O)C1CO1	O=C(O)[CH-]C(=O)C1CO1	326.1
aminomethyl	NCC(=O)CC(=O)O	NCC(=O)[CH-]C(=O)O	327.6
benzyl	O=C(O)CC(=O)Cc1ccccc1	O=C(O)[CH-]C(=O)Cc1ccccc1	328.1
methoxymethyl	COCC(=O)CC(=O)O	COCC(=O)[CH-]C(=O)O	330.1
cyclopropyl	O=C(O)CC(=O)C1CC1	O=C(O)[CH-]C(=O)C1CC1	330.7
dimethylamino	CN(C)C(=O)CC(=O)O	CN(C)C(=O)[CH-]C(=O)O	340.8